Distorted molecules: computed positions (Å), displacements from the relaxed shape (Å), forces (eV/Å, ±0.009) and work on the way back, half of force times distance (eV); atoms in the order of the SMILES, hydrogens last

**Cl[C@H]1CCC=C1Br**

atom x y z dx dy dz Fx Fy Fz work
Cl1 1.242 1.717 -1.403 0.018 0.038 0.016 -0.050 -0.586 0.535 0.007
C2 1.147 0.256 -0.251 0.031 -0.015 0.045 -3.212 -0.348 -2.536 0.104
C3 0.290 0.563 0.981 -0.007 -0.041 0.030 -0.417 3.180 -1.766 0.090
C4 -1.186 0.214 0.617 -0.048 0.056 -0.007 2.132 -3.451 0.673 0.150
C5 -1.013 -0.893 -0.420 -0.081 -0.011 0.023 7.624 2.901 -0.915 0.335
C6 0.320 -0.883 -1.034 0.014 -0.068 -0.102 -3.437 2.207 4.493 0.328
Br7 1.013 -1.941 -2.366 0.007 -0.096 -0.038 0.043 -0.079 -0.180 -0.007
H8 2.138 0.009 -0.110 -0.008 0.016 -0.018 1.990 -0.505 0.578 0.017
H9 0.416 1.703 1.234 0.033 0.052 0.006 -0.173 -2.319 -0.122 0.064
H10 0.674 -0.070 1.716 -0.009 -0.066 -0.054 0.271 -0.777 1.554 0.018
H11 -1.709 -0.228 1.468 -0.055 0.008 -0.030 0.014 0.377 0.084 0.000
H12 -1.745 0.974 0.220 -0.006 -0.007 -0.012 -1.193 2.105 -0.855 -0.001
H13 -1.693 -1.468 -0.832 0.004 0.088 -0.038 -3.592 -2.705 -1.541 0.097

Sum of the work: 1.202 eV. Energy above the relaxed shape: 1.256 eV

**O=C(Cc1ccco1)/N=C/CO**

atom x y z dx dy dz Fx Fy Fz work
O1 0.317 -0.423 -3.034 0.004 0.010 0.007 0.027 0.265 0.299 -0.002
C2 0.284 0.129 -1.952 0.010 0.018 0.015 -0.831 -0.524 -1.324 0.019
C3 -0.776 1.174 -1.617 -0.020 0.016 -0.026 1.252 0.197 0.993 0.024
C4 -1.280 0.954 -0.232 0.020 0.016 -0.003 -1.219 -1.049 -0.482 0.020
C5 -1.308 1.657 0.917 -0.008 -0.007 0.002 0.762 0.912 -0.431 0.007
C6 -1.934 0.847 1.897 0.016 -0.011 -0.008 -0.466 0.848 1.773 0.015
C7 -2.302 -0.283 1.304 -0.012 0.013 0.019 -0.201 -1.430 -1.896 0.026
O8 -1.945 -0.266 -0.051 -0.043 0.003 -0.031 0.621 0.867 1.125 0.029
N9 1.222 -0.130 -0.973 -0.016 -0.016 -0.012 0.573 -0.361 0.866 0.007
C10 1.362 -1.311 -0.500 0.014 -0.026 -0.015 -1.658 0.364 -0.950 0.009
C11 2.372 -1.574 0.517 -0.013 -0.005 -0.034 0.408 0.967 1.130 0.024
O12 3.130 -0.411 0.815 -0.032 0.036 -0.044 1.325 -3.327 1.966 0.124
H13 -1.536 1.149 -2.374 -0.001 0.012 -0.023 -0.353 -0.082 -0.266 -0.003
H14 -0.261 2.146 -1.639 0.009 0.013 -0.022 -0.253 -0.161 -0.036 0.002
H15 -0.893 2.657 1.015 -0.012 0.011 -0.026 -0.137 -0.360 0.164 0.003
H16 -2.169 1.109 2.937 -0.032 0.003 0.002 0.331 -0.153 -0.680 0.006
H17 -2.796 -1.200 1.599 -0.001 -0.012 -0.008 0.079 0.380 0.102 0.003
H18 0.675 -2.135 -0.800 -0.026 -0.030 0.000 0.518 0.475 0.127 0.014
H19 3.003 -2.363 0.156 -0.018 0.018 -0.025 0.567 -0.478 -0.130 0.008
H20 1.888 -1.936 1.443 0.010 0.008 -0.003 0.074 0.064 -0.376 -0.001
H21 2.796 0.277 0.329 -0.005 -0.005 -0.010 -1.420 2.586 -1.974 -0.007

Sum of the work: 0.327 eV. Energy above the relaxed shape: 0.319 eV